A distorted molecule, calculated positions (Å), displacements from the relaxed shape (Å), forces (kJ/mol/Å, ±0.9) and work on the way back, half of force times distance (kJ/mol). Atoms in the order of the SMILES, hydrogens last

Fc1ccc(CO/C=C/c2ccc(Cl)cc2)cc1:

atom x y z dx dy dz Fx Fy Fz work
F1 -3.087 -3.616 2.380 -0.107 -0.152 -0.024 133.5 286.1 76.1 29.8
C2 -2.791 -2.261 1.856 0.021 0.006 0.034 -321.2 -336.2 -218.9 8.1
C3 -2.485 -1.088 2.481 -0.186 0.137 -0.092 405.8 -32.6 573.6 66.4
C4 -2.000 0.144 2.027 0.127 0.132 0.063 -562.4 -820.3 -836.9 116.2
C5 -2.379 0.238 0.583 0.078 0.043 -0.041 -21.7 -132.4 95.7 5.7
C6 -2.253 1.583 -0.043 0.041 0.040 -0.010 -72.3 -441.8 -303.2 8.8
O7 -1.253 2.320 0.350 -0.033 0.016 -0.149 -131.9 348.5 259.5 14.4
C8 -0.099 1.898 0.119 -0.132 -0.016 -0.044 743.8 284.4 105.7 53.7
C9 0.367 0.910 -0.588 -0.026 0.063 -0.027 -182.9 -467.2 -200.1 9.6
C10 1.750 0.564 -0.938 -0.039 0.038 -0.064 -451.4 549.4 195.3 -13.0
C11 1.978 -0.658 -1.111 -0.164 0.145 0.013 772.9 -947.1 -233.9 133.6
C12 3.480 -1.175 -1.435 0.026 -0.009 -0.033 -295.4 410.3 194.2 8.9
C13 4.511 -0.262 -1.297 0.079 -0.078 0.136 -27.9 -108.5 -184.2 9.4
Cl14 6.187 -0.565 -1.896 0.115 0.055 -0.115 -124.6 -6.7 83.1 12.1
C15 4.103 1.013 -1.158 -0.009 -0.135 0.046 -6.6 695.2 6.8 46.7
C16 2.681 1.511 -1.029 -0.115 0.015 -0.094 763.2 -161.7 -31.8 43.6
C17 -2.954 -0.851 -0.177 0.009 0.025 -0.072 88.5 -211.4 628.1 24.9
C18 -3.254 -2.311 0.581 -0.103 -0.191 0.091 323.1 1087.4 86.8 116.5
H19 -2.070 -1.331 3.548 -0.028 0.057 -0.060 -128.6 53.0 -135.8 -7.4
H20 -1.731 0.829 2.599 -0.011 -0.010 0.070 250.2 574.4 452.3 -11.6
H21 -3.113 2.045 0.099 0.061 -0.114 -0.042 -365.2 244.0 113.0 27.4
H22 -2.278 1.418 -1.117 -0.113 -0.007 -0.005 53.3 5.5 -60.7 2.9
H23 0.765 2.674 0.584 0.006 0.076 0.003 -231.9 -193.2 -124.3 8.2
H24 -0.298 -0.036 -0.928 0.052 -0.171 -0.034 87.8 260.9 75.7 21.3
H25 1.445 -1.563 -0.996 0.067 0.005 0.093 -150.7 -5.0 5.0 4.8
H26 3.810 -2.104 -1.651 0.094 0.092 -0.062 -11.0 -325.4 -64.2 13.5
H27 4.992 1.940 -1.261 0.108 0.038 -0.008 -264.9 -274.1 44.8 19.7
H28 2.714 2.515 -0.804 0.164 -0.024 -0.009 -97.2 194.2 15.2 10.4
H29 -3.046 -0.801 -1.194 0.163 -0.053 -0.043 -46.8 24.5 -226.0 -0.4
H30 -3.346 -3.025 -0.030 0.196 -0.063 0.032 -127.3 -554.4 -391.1 1.3

Sum of the work: 785.5 kJ/mol. Energy above the relaxed shape: 857.4 kJ/mol